# Bonds broken and formed (computed, gas phase, 298.15 K, bond dissociation enthalpies in kcal/mol, ±0.6 kcal/mol)

NCCC(Cl)Cc1ccccc1 + bromine (BrBr) -> ClC(CCBr)Cc1ccccc1 + NBr
Broken: C-N in NCCC(Cl)Cc1ccccc1 86.2, Br-Br in bromine (BrBr) 46.0
Formed: C-Br in ClC(CCBr)Cc1ccccc1 71.7, N-Br in NBr 52.1
ΔH = 132.2 - 123.8 = 8.4 kcal/mol

N#CC1COC(C#N)C1 + hydrogen peroxide (OO) -> N#CO + N#CC1COC(O)C1
Broken: C-C in N#CC1COC(C#N)C1 110.9, O-O in hydrogen peroxide (OO) 50.1
Formed: C-O in N#CO 117.6, C-O in N#CC1COC(O)C1 99.1
ΔH = 161.0 - 216.7 = -55.7 kcal/mol